# Calculated reaction enthalpies from bond strengths (isolated molecules, 298.15 K, bond dissociation enthalpies in kJ/mol, machine-learned potential, ±2 kJ/mol)

COC(=O)CC=CCBr + hydrogen fluoride (F) -> FCC=CCBr + methyl formate (COC=O): ΔH 78 kJ/mol
  broken: C-C in COC(=O)CC=CCBr 325, F-H in hydrogen fluoride (F) 570
  formed: C-F in FCC=CCBr 401, C-H in methyl formate (COC=O) 416

COC(=O)CC=CCC(C)(C)C + bromine (BrBr) -> COC(=O)CBr + CC(C)(C)CC=CBr: ΔH -5 kJ/mol
  broken: C-C in COC(=O)CC=CCC(C)(C)C 407, Br-Br in bromine (BrBr) 192
  formed: C-Br in COC(=O)CBr 263, C-Br in CC(C)(C)CC=CBr 341